Calculated electron affinities of radicals (isolated molecules, 298.15 K, from a machine-learned potential, ±0.02 eV):

| radical | anion | electron affinity (eV) |
| --- | --- | --- |
| [NH]c1ncco1 | [NH-]c1ncco1 | 1.876 |
| [O]C(=O)c1coc(F)n1 | O=C([O-])c1coc(F)n1 | 3.903 |
| [O]C(=O)c1coc(S)n1 | O=C([O-])c1coc(S)n1 | 3.775 |
| O=C(O)c1coc([S])n1 | O=C(O)c1coc([S-])n1 | 3.431 |
| [O]C(=O)c1cocn1 | O=C([O-])c1cocn1 | 3.689 |
| [O]C(=O)c1nc(S)co1 | O=C([O-])c1nc(S)co1 | 4.074 |
| O=C(O)c1nc([S])co1 | O=C(O)c1nc([S-])co1 | 2.967 |
| [O]c1nc(C=O)co1 | O=Cc1coc([O-])n1 | 3.097 |